Calculated proton affinities (isolated molecules, 298.15 K, from a machine-learned potential, ±0.5 kcal/mol)

O=Cc1ccc(F)o1:

ion formed: atom; proton affinity (kcal/mol)
- [OH+]=Cc1ccc(F)o1: O; 201.4

COC=CC(O)C(C)(C)C:

- COC=CC([OH2+])C(C)(C)C: O; 205.1
- C[OH+]C=CC(O)C(C)(C)C: O; 188.2

CC(=O)OCCCCO[N+](=O)[O-]:

- CC(=[OH+])OCCCCO[N+](=O)[O-]: O; 202.8
- CC(=O)[OH+]CCCCO[N+](=O)[O-]: O; 182.2

OB(O)C(O)S:

- OB(O)C([OH2+])S: O; 191.0
- OB(O)C(O)[SH2+]: S; 189.6
- OB([OH2+])C(O)S: O; 182.6

CS(=O)(=O)C=CCCO:

- CS(=O)(=[OH+])C=CCCO: O; 208.5

C[Si](C)(C)C1CNC1=O:

- C[Si](C)(C)C1CNC1=[OH+]: O; 213.0

NNc1cc([N+](=O)[O-])nc(C(=O)Nc2ccccc2)n1:

- NNc1cc([N+](=O)[O-])[nH+]c(C(=O)Nc2ccccc2)n1: N; 223.2
- NNc1cc([N+](=O)[O-])nc(C(=[OH+])Nc2ccccc2)n1: O; 221.6
- NNc1cc([N+](=O)[O-])nc(C(=O)Nc2ccccc2)[nH+]1: N; 221.5
- [NH3+]Nc1cc([N+](=O)[O-])nc(C(=O)Nc2ccccc2)n1: N; 202.9
- N[NH2+]c1cc([N+](=O)[O-])nc(C(=O)Nc2ccccc2)n1: N; 189.1

CCC(=O)NCOC:

- CCC(=[OH+])NCOC: O; 215.2

CCC1CCSC2(Br)CCCN(C)C2(CO)C1:

- CCC1CCSC2(Br)CCC[NH+](C)C2(CO)C1: N; 238.9
- CCC1CC[SH+]C2(Br)CCCN(C)C2(CO)C1: S; 211.5

CC(C)(C)c1cc(NC(=O)O)ccc1NN:

- CC(C)(C)c1cc(NC(=O)O)ccc1[NH2+]N: N; 221.0
- CC(C)(C)c1cc(NC(=O)O)ccc1N[NH3+]: N; 216.4
- CC(C)(C)c1cc(NC(O)=[OH+])ccc1NN: O; 213.2